A relaxed molecule: computed positions (Å); atoms in no particular order

atom	x (Å)	y (Å)	z (Å)
C1	-1.352	-0.766	0.429
C2	0.277	0.725	1.380
C3	-1.383	-1.502	1.604
C4	0.516	0.437	-1.975
O5	-1.338	-2.844	3.954
H6	0.928	2.218	-3.070
H7	0.919	1.591	1.292
H8	-0.130	2.126	-0.830
H9	0.870	0.280	3.411
C10	-0.572	-1.102	2.655
O11	0.121	-1.496	4.817
O12	1.842	0.425	-1.459
C13	-0.525	0.353	0.300
H14	-1.981	-1.062	-0.400
C15	0.602	1.194	-3.281
H16	-2.018	-2.366	1.719
C17	-0.456	1.099	-1.001
O18	1.473	0.558	-4.189
C19	0.259	0.002	2.567
H20	0.190	-0.588	-2.182
H21	-0.378	1.233	-3.752
H22	2.296	0.410	-3.715
N23	-0.599	-1.872	3.904
H24	1.882	-0.181	-0.716
H25	-1.445	1.130	-1.462

Bonds of each atom but hydrogen, with their lengths:
C1: C3 1.387, C13 1.397, H14 1.082
C2: H7 1.082, C13 1.396, C19 1.390
C3: C1 1.387, C10 1.386, H16 1.078
C4: O12 1.423, C15 1.512, C17 1.527, H20 1.095
O5: N23 1.222
C10: C3 1.386, C19 1.385, N23 1.468
O11: N23 1.222
O12: C4 1.423, H24 0.960
C13: C1 1.397, C2 1.396, C17 1.501
C15: C4 1.512, H6 1.095, O18 1.410, H21 1.088
C17: C4 1.527, H8 1.091, C13 1.501, H25 1.092
O18: C15 1.410, H22 0.961
C19: C2 1.390, H9 1.078, C10 1.385
N23: O5 1.222, C10 1.468, O11 1.222

Double bond: O11=N23
Aromatic bonds: C1:C3, C1:C13, C2:C13, C2:C19, C3:C10, C10:C19

SMILES: O=[N+]([O-])c1ccc(C[C@H](O)CO)cc1

Atoms in the order of the SMILES: O11, N23, O5, C10, C3, C1, C13, C17, C4, O12, C15, O18, C2, C19